One bond to hydrogen stretched or pressed, computed positions (Å) and forces (eV/Å, ±0.009). Atoms in the order of the SMILES, hydrogens last

molecule       bond    relaxed length (Å)  length (Å)  force on H, away from its neighbour (eV/Å)  energy above the relaxed shape (eV)
CC(=O)/C=N\CF  C6–H13  1.089               1.306       -3.917                                      0.525

# CC(=O)/C=N\CF

atom  x (Å)   y (Å)   z (Å)   Fx (eV/Å)  Fy (eV/Å)  Fz (eV/Å)
C1    -1.720  -1.294  -0.520  -0.038     0.003      0.007
C2    -0.419  -0.672  -0.103  0.026      0.018      -0.035
O3    0.532   -1.318  0.286   -0.026     -0.012     0.032
C4    -0.345  0.829   -0.194  -0.042     -0.062     0.026
N5    0.650   1.556   0.115   0.281      -0.131     -0.086
C6    1.873   1.002   0.604   1.496      -1.755     -2.350
F7    2.731   2.051   0.848   -0.135     -0.278     -0.126
H8    -1.680  -2.369  -0.379  0.005      0.007      -0.002
H9    -2.539  -0.869  0.063   0.022      -0.014     -0.014
H10   -1.918  -1.064  -1.567  -0.004     0.004      -0.006
H11   -1.234  1.336   -0.559  -0.010     0.014      0.021
H12   1.728   0.463   1.538   0.109      -0.135     -0.118
H13   2.435   0.218   -0.277  -1.686     2.340      2.650